## Computed conformers (isolated molecules, atoms numbered as in the SMILES, hydrogens last, ±0.4 kJ/mol)

### c1coc([C@@H]2C=C[C@@H](c3ccncc3)C=C2)c1

| conformer | shape | energy above the lowest (kJ/mol) |
| --- | --- | --- |
| 1 | O3-C4-C5-C6 -74°; C7-C8-C9-C10 66° | 0.00 |
| 2 | O3-C4-C5-C6 62°; C7-C8-C9-C10 -126° | 1.00 |
| 3 | O3-C4-C5-C6 62°; C7-C8-C9-C10 -133° | 1.20 |

### C=CCC/N=C(\C[SiH3])OC

| conformer | shape | energy above the lowest (kJ/mol) |
| --- | --- | --- |
| 1 | C1-C2-C3-C4 -122°; C2-C3-C4-N5 -64°; C3-C4-N5-C6 174°; N5-C6-C7-Si8 -93°; N5-C6-O9-C10 1° | 0.00 |
| 2 | C1-C2-C3-C4 -107°; C2-C3-C4-N5 72°; C3-C4-N5-C6 -103°; N5-C6-C7-Si8 136°; N5-C6-O9-C10 0° | 0.27 |
| 3 | C1-C2-C3-C4 -121°; C2-C3-C4-N5 -63°; C3-C4-N5-C6 -174°; N5-C6-C7-Si8 93°; N5-C6-O9-C10 -1° | 0.28 |
| 4 | C1-C2-C3-C4 -117°; C2-C3-C4-N5 -176°; C3-C4-N5-C6 -93°; N5-C6-C7-Si8 -92°; N5-C6-O9-C10 1° | 0.61 |
| 5 | C1-C2-C3-C4 117°; C2-C3-C4-N5 179°; C3-C4-N5-C6 -179°; N5-C6-C7-Si8 93°; N5-C6-O9-C10 -1° | 0.87 |

### COCNC(=O)[C@H](N)C(N)=O

| conformer | shape | energy above the lowest (kJ/mol) |
| --- | --- | --- |
| 1 | C1-O2-C3-N4 -70°; O2-C3-N4-C5 102°; C3-N4-C5-O6 2°; N4-C5-C7-N8 7°; C5-C7-N8-H19 111°; hydrogen bond N4-H···N8 2.10 Å; hydrogen bond N8-H···O11 2.06 Å; hydrogen bond N10-H···O6 2.02 Å | 0.00 |
| 2 | C1-O2-C3-N4 70°; O2-C3-N4-C5 -104°; C3-N4-C5-O6 1°; N4-C5-C7-N8 169°; C5-C7-N8-H19 130°; hydrogen bond N4-H···O11 2.00 Å; hydrogen bond N8-H···O6 2.06 Å | 2.41 |
| 3 | C1-O2-C3-N4 -67°; O2-C3-N4-C5 -89°; C3-N4-C5-O6 -5°; N4-C5-C7-N8 5°; C5-C7-N8-H19 -130°; hydrogen bond N4-H···N8 2.10 Å; hydrogen bond N8-H···O11 2.06 Å; hydrogen bond N10-H···O6 2.01 Å | 5.87 |
| 4 | C1-O2-C3-N4 177°; O2-C3-N4-C5 -93°; C3-N4-C5-O6 -7°; N4-C5-C7-N8 3°; C5-C7-N8-H19 -130°; hydrogen bond N4-H···N8 2.11 Å; hydrogen bond N8-H···O11 2.06 Å; hydrogen bond N10-H···O6 2.00 Å | 7.92 |

### C#Cc1ccc(S)c2c(S)cccc12

| conformer | shape | energy above the lowest (kJ/mol) |
| --- | --- | --- |
| 1 | C5-C6-S7-H18 -23°; C8-C9-S10-H19 151° | 0.00 |
| 2 | C5-C6-S7-H18 -149°; C8-C9-S10-H19 38° | 3.41 |

### C[C@H](CBr)C(=O)N=[N+]=[N-]

| conformer | shape | energy above the lowest (kJ/mol) |
| --- | --- | --- |
| 1 | C1-C2-C3-Br4 -66°; C1-C2-C5-O6 -2°; C2-C5-N7-N8 -179° | 0.00 |
| 2 | C1-C2-C3-Br4 67°; C1-C2-C5-O6 107°; C2-C5-N7-N8 177° | 0.53 |
| 3 | C1-C2-C3-Br4 179°; C1-C2-C5-O6 -103°; C2-C5-N7-N8 -179° | 1.39 |
| 4 | C1-C2-C3-Br4 67°; C1-C2-C5-O6 -109°; C2-C5-N7-N8 -179° | 4.01 |
| 5 | C1-C2-C3-Br4 -62°; C1-C2-C5-O6 166°; C2-C5-N7-N8 -179° | 4.08 |

### C1NC[C@H]2CNS[C@H]2N1

| conformer | shape | energy above the lowest (kJ/mol) |
| --- | --- | --- |
| 1 | C5 on C4 axial; S7 on C8 equatorial | 0.00 |
| 2 | C5 on C4 equatorial; S7 on C8 axial | 5.18 |
| 3 | C5 on C4 axial; S7 on C8 equatorial | 8.73 |
| 4 | differs in other angles | 10.26 |
| 5 | C5 on C4 axial; S7 on C8 equatorial | 16.56 |